**Conformers, calculated (isolated molecules, atoms numbered as in the SMILES, hydrogens last, ±0.4 kJ/mol)**

CC(C)CN(C)c1nnc(OCO)s1

{"conformer": "1", "shape": "C1-C2-C4-N5 173°; C2-C4-N5-C6 -86°; C4-N5-C7-N8 153°; N9-C10-O11-C12 6°; C10-O11-C12-O13 -67°; hydrogen bond O13-H···N9 2.15 Å", "relative_energy_kj_per_mol": 0.0}
{"conformer": "2", "shape": "C1-C2-C4-N5 61°; C2-C4-N5-C6 -112°; C4-N5-C7-N8 162°; N9-C10-O11-C12 6°; C10-O11-C12-O13 -66°; hydrogen bond O13-H···N9 2.14 Å", "relative_energy_kj_per_mol": 1.2}
{"conformer": "3", "shape": "C1-C2-C4-N5 175°; C2-C4-N5-C6 -88°; C4-N5-C7-N8 -13°; N9-C10-O11-C12 -7°; C10-O11-C12-O13 67°; hydrogen bond O13-H···N9 2.14 Å", "relative_energy_kj_per_mol": 1.2}
{"conformer": "4", "shape": "C1-C2-C4-N5 -61°; C2-C4-N5-C6 101°; C4-N5-C7-N8 14°; N9-C10-O11-C12 -7°; C10-O11-C12-O13 67°; hydrogen bond O13-H···N9 2.15 Å", "relative_energy_kj_per_mol": 3.7}
{"conformer": "5", "shape": "C1-C2-C4-N5 -60°; C2-C4-N5-C6 98°; C4-N5-C7-N8 -157°; N9-C10-O11-C12 8°; C10-O11-C12-O13 -67°; hydrogen bond O13-H···N9 2.15 Å", "relative_energy_kj_per_mol": 4.5}

CN(C)/C=C/C=C/C=C/[Si](C)(C)C

{"conformer": "1", "shape": "C1-N2-C4-C5 149°; C4-C5-C6-C7 -180°; C6-C7-C8-C9 -180°; C8-C9-Si10-C11 -121°", "relative_energy_kj_per_mol": 0.0}
{"conformer": "2", "shape": "C1-N2-C4-C5 -149°; C4-C5-C6-C7 -179°; C6-C7-C8-C9 20°; C8-C9-Si10-C11 1°", "relative_energy_kj_per_mol": 13.3}
{"conformer": "3", "shape": "C1-N2-C4-C5 147°; C4-C5-C6-C7 -29°; C6-C7-C8-C9 -25°; C8-C9-Si10-C11 123°", "relative_energy_kj_per_mol": 24.6}

CN(C)/C=C/C=C/C=C\[Si](C)(C)C

{"conformer": "1", "shape": "C1-N2-C4-C5 9°; C4-C5-C6-C7 -179°; C6-C7-C8-C9 -179°; C8-C9-Si10-C11 -62°", "relative_energy_kj_per_mol": 0.0}
{"conformer": "2", "shape": "C1-N2-C4-C5 148°; C4-C5-C6-C7 -25°; C6-C7-C8-C9 -178°; C8-C9-Si10-C11 60°", "relative_energy_kj_per_mol": 11.3}

CN(C)/C=C/C=C\C=C/[Si](C)(C)C

{"conformer": "1", "shape": "C1-N2-C4-C5 -9°; C4-C5-C6-C7 179°; C6-C7-C8-C9 -180°; C8-C9-Si10-C11 179°", "relative_energy_kj_per_mol": 0.0}
{"conformer": "2", "shape": "C1-N2-C4-C5 148°; C4-C5-C6-C7 -36°; C6-C7-C8-C9 170°; C8-C9-Si10-C11 -56°", "relative_energy_kj_per_mol": 12.9}
{"conformer": "3", "shape": "C1-N2-C4-C5 -152°; C4-C5-C6-C7 175°; C6-C7-C8-C9 -60°; C8-C9-Si10-C11 -20°", "relative_energy_kj_per_mol": 14.0}
{"conformer": "4", "shape": "C1-N2-C4-C5 -149°; C4-C5-C6-C7 -180°; C6-C7-C8-C9 63°; C8-C9-Si10-C11 18°", "relative_energy_kj_per_mol": 15.2}
{"conformer": "5", "shape": "C1-N2-C4-C5 -11°; C4-C5-C6-C7 -37°; C6-C7-C8-C9 168°; C8-C9-Si10-C11 -174°", "relative_energy_kj_per_mol": 15.3}

COCC(C)(C)CO

{"conformer": "1", "shape": "C1-O2-C3-C4 179°; O2-C3-C4-C5 176°; C3-C4-C7-O8 -71°; C4-C7-O8-H22 48°; hydrogen bond O8-H···O2 1.97 Å", "relative_energy_kj_per_mol": 0.0}
{"conformer": "2", "shape": "C1-O2-C3-C4 -178°; O2-C3-C4-C5 -179°; C3-C4-C7-O8 61°; C4-C7-O8-H22 -170°", "relative_energy_kj_per_mol": 6.8}
{"conformer": "3", "shape": "C1-O2-C3-C4 179°; O2-C3-C4-C5 -60°; C3-C4-C7-O8 60°; C4-C7-O8-H22 69°", "relative_energy_kj_per_mol": 9.0}
{"conformer": "4", "shape": "C1-O2-C3-C4 -179°; O2-C3-C4-C5 -178°; C3-C4-C7-O8 -178°; C4-C7-O8-H22 71°", "relative_energy_kj_per_mol": 10.5}

Br[C@H]1NCC[C@H]2CCCCC[C@@H]21

{"conformer": "1", "shape": "differs in other angles", "relative_energy_kj_per_mol": 0.0}
{"conformer": "2", "shape": "differs in other angles", "relative_energy_kj_per_mol": 0.8}
{"conformer": "3", "shape": "Br1 on C2 equatorial; C7 on C6 equatorial; C11 on C12 equatorial", "relative_energy_kj_per_mol": 9.2}
{"conformer": "4", "shape": "Br1 on C2 equatorial; C7 on C6 equatorial; C11 on C12 equatorial", "relative_energy_kj_per_mol": 10.2}
{"conformer": "5", "shape": "differs in other angles", "relative_energy_kj_per_mol": 20.9}